## Calculated bonds broken and formed (isolated molecules, 298.15 K, bond dissociation enthalpies in kcal/mol, ±0.5 kcal/mol)

C=CCC(CO)=NO + ammonia, N → C=CCC(CN)=NO + water, O; broken C-O in C=CCC(CO)=NO 81.8, N-H in ammonia, N 107.2; formed C-N in C=CCC(CN)=NO 73.1, O-H in water, O 118.6; ΔH 189.0 - 191.7 = -2.7 kcal/mol

C=CCCC(=NO)C(C)=O + water, O → CC(=O)C(CCO)=NO + ethylene, C=C; broken C-C in C=CCCC(=NO)C(C)=O 101.3, O-H in water, O 118.6; formed C-O in CC(=O)C(CCO)=NO 95.1, C-H in ethylene, C=C 110.5; ΔH 219.9 - 205.6 = 14.3 kcal/mol